## Vibrations, calculated (isolated molecules, harmonic)

### CC/N=C/CC=O, C5H9NO

Harmonic vibrations (cm^-1): 37, 109, 115, 145, 223, 257, 339, 444, 504, 698, 723, 819, 902, 904, 946, 1034, 1082, 1117, 1134, 1184, 1236, 1298, 1329, 1374, 1404, 1414, 1420, 1447, 1498, 1500, 1519, 1729, 1780, 2935, 2988, 3024, 3036, 3046, 3075, 3091, 3126, 3133
Zero-point energy: 3.665 eV
Entropy at 298.15 K (vibrations below 60 cm^-1 counted as 60): 374.4 J/(mol K)
Rotational constants (GHz): 5.923, 1.220, 1.086

### CC(=O)NC=C=Cc1ccncc1, C10H10N2O

Harmonic vibrations (cm^-1): 13, 33, 36, 51, 108, 120, 208, 230, 291, 318, 384, 391, 448, 485, 537, 567, 607, 626, 644, 677, 745, 794, 834, 854, 884, 924, 975, 982, 1000, 1005, 1007, 1058, 1076, 1088, 1107, 1198, 1223, 1239, 1255, 1260, 1310, 1357, 1405, 1421, 1452, 1480, 1498, 1530, 1558, 1610, 1644, 1762, 2019, 3059, 3133, 3141, 3156, 3172, 3174, 3192, 3196, 3197, 3655
Zero-point energy: 4.922 eV
Entropy at 298.15 K (vibrations below 60 cm^-1 counted as 60): 471.1 J/(mol K)
Rotational constants (GHz): 2.431, 0.273, 0.262

### CCCC#CCC(C)C, C9H16

Harmonic vibrations (cm^-1): 12, 57, 63, 119, 141, 217, 232, 254, 275, 305, 328, 360, 374, 417, 461, 556, 732, 813, 832, 874, 888, 901, 934, 968, 979, 1050, 1103, 1128, 1138, 1154, 1166, 1203, 1261, 1266, 1297, 1313, 1370, 1374, 1379, 1381, 1407, 1419, 1422, 1479, 1484, 1495, 1496, 1500, 1506, 1510, 1514, 1517, 2309, 3021, 3026, 3027, 3034, 3036, 3036, 3041, 3068, 3076, 3085, 3098, 3103, 3112, 3112, 3118, 3120
Zero-point energy: 6.190 eV
Entropy at 298.15 K (vibrations below 60 cm^-1 counted as 60): 442.9 J/(mol K)
Rotational constants (GHz): 3.087, 0.674, 0.587

### COC1(N(C)c2cccc(OC(F)(F)F)c2F)CCCCC1, C15H19F4NO2

Harmonic vibrations (cm^-1): 25, 29, 36, 54, 72, 96, 129, 130, 164, 170, 180, 197, 216, 235, 255, 259, 288, 304, 312, 340, 354, 369, 391, 430, 442, 461, 476, 516, 523, 548, 556, 577, 585, 619, 635, 643, 693, 715, 752, 782, 791, 817, 845, 847, 866, 892, 922, 932, 944, 954, 965, 987, 1022, 1057, 1075, 1089, 1092, 1104, 1117, 1142, 1160, 1177, 1182, 1188, 1204, 1210, 1215, 1219, 1247, 1265, 1270, 1290, 1294, 1305, 1310, 1316, 1317, 1348, 1373, 1375, 1389, 1392, 1404, 1449, 1467, 1477, 1488, 1491, 1496, 1503, 1507, 1512, 1514, 1525, 1527, 1532, 1634, 1654, 2997, 3015, 3022, 3028, 3039, 3043, 3046, 3076, 3086, 3090, 3092, 3094, 3100, 3114, 3139, 3143, 3195, 3209, 3223
Zero-point energy: 8.988 eV
Entropy at 298.15 K (vibrations below 60 cm^-1 counted as 60): 611.4 J/(mol K)
Rotational constants (GHz): 0.480, 0.179, 0.167

### C#C[C@H]1C[C@@H](C(C)(C)C)C(=O)O1, C10H14O2

Harmonic vibrations (cm^-1): 53, 78, 103, 139, 193, 229, 241, 263, 272, 283, 316, 322, 372, 401, 451, 480, 506, 542, 610, 633, 651, 686, 723, 785, 835, 902, 953, 954, 965, 984, 1001, 1043, 1061, 1068, 1083, 1117, 1171, 1201, 1223, 1266, 1284, 1305, 1320, 1349, 1364, 1393, 1403, 1406, 1433, 1486, 1493, 1499, 1501, 1514, 1517, 1530, 1843, 2186, 3007, 3025, 3030, 3036, 3044, 3077, 3097, 3102, 3104, 3110, 3125, 3142, 3143, 3462
Zero-point energy: 5.982 eV
Entropy at 298.15 K (vibrations below 60 cm^-1 counted as 60): 453.0 J/(mol K)
Rotational constants (GHz): 1.680, 0.627, 0.529

### C=C/C=C/C=C\c1ccccc1, C12H12

Harmonic vibrations (cm^-1): 37, 54, 107, 133, 155, 221, 234, 279, 381, 412, 426, 488, 518, 534, 626, 660, 695, 713, 750, 788, 830, 862, 889, 919, 939, 964, 966, 992, 997, 1007, 1017, 1038, 1049, 1094, 1103, 1172, 1188, 1200, 1216, 1249, 1288, 1316, 1326, 1331, 1357, 1429, 1462, 1481, 1531, 1613, 1627, 1650, 1671, 1677, 3141, 3144, 3148, 3158, 3163, 3170, 3174, 3182, 3192, 3199, 3208, 3246
Zero-point energy: 5.442 eV
Entropy at 298.15 K (vibrations below 60 cm^-1 counted as 60): 435.5 J/(mol K)
Rotational constants (GHz): 2.228, 0.391, 0.347